Calculated enthalpies of homolysis (isolated molecules, 298.15 K, machine-learned potential, ±0.6 kcal/mol)

NCCNC(=O)c1cccc(C2CC2)c1

| bond | radicals formed | enthalpy of homolysis (kcal/mol) |
| --- | --- | --- |
| C-C | [CH2]N + [CH2]NC(=O)c1cccc(C2CC2)c1 | 76.9 |
| C-N | amino radical, [NH2] + [CH2]CNC(=O)c1cccc(C2CC2)c1 | 87.5 |
| C-H | N[CH]CNC(=O)c1cccc(C2CC2)c1 + hydrogen atom, [H] | 91.3 |
| C-H | NC[CH]NC(=O)c1cccc(C2CC2)c1 + hydrogen atom, [H] | 92.3 |
| C-N | [CH2]CN + [NH]C(=O)c1cccc(C2CC2)c1 | 96.3 |
| C-N | [NH]CCN + O=[C]c1cccc(C2CC2)c1 | 96.3 |
| C-H | NCCNC(=O)c1cccc([C]2CC2)c1 + hydrogen atom, [H] | 97.5 |
| N-H | [NH]CCNC(=O)c1cccc(C2CC2)c1 + hydrogen atom, [H] | 99.9 |
| C-C | NCCN[C]=O + [c]1cccc(C2CC2)c1 | 100.8 |
| N-H | NCC[N]C(=O)c1cccc(C2CC2)c1 + hydrogen atom, [H] | 107.0 |
| C-H | NCCNC(=O)c1cccc(C2[CH]C2)c1 + hydrogen atom, [H] | 107.5 |
| C-H | NCCNC(=O)c1[c]c(C2CC2)ccc1 + hydrogen atom, [H] | 110.1 |
| C-H | NCCNC(=O)c1[c]ccc(C2CC2)c1 + hydrogen atom, [H] | 111.7 |
| C-H | NCCNC(=O)c1cc[c]c(C2CC2)c1 + hydrogen atom, [H] | 112.2 |
| C-C | NCCNC(=O)c1c[c]ccc1 + [CH]1CC1 | 112.3 |
| C-H | NCCNC(=O)c1c[c]cc(C2CC2)c1 + hydrogen atom, [H] | 112.5 |

NCCNC(=O)c1cccc(C=O)c1

| bond | radicals formed | enthalpy of homolysis (kcal/mol) |
| --- | --- | --- |
| C-C | [CH2]N + [CH2]NC(=O)c1cccc(C=O)c1 | 77.8 |
| C-N | amino radical, [NH2] + [CH2]CNC(=O)c1cccc(C=O)c1 | 88.6 |
| C-H | NCCNC(=O)c1cccc([C]=O)c1 + hydrogen atom, [H] | 91.1 |
| C-H | NC[CH]NC(=O)c1cccc(C=O)c1 + hydrogen atom, [H] | 92.1 |
| C-H | N[CH]CNC(=O)c1cccc(C=O)c1 + hydrogen atom, [H] | 93.3 |
| C-N | [CH2]CN + [NH]C(=O)c1cccc(C=O)c1 | 97.7 |
| C-N | [NH]CCN + O=[C]c1cccc(C=O)c1 | 98.3 |
| C-C | NCCNC(=O)c1c[c]ccc1 + formyl radical, [CH]=O | 99.3 |
| N-H | [NH]CCNC(=O)c1cccc(C=O)c1 + hydrogen atom, [H] | 100.4 |
| C-C | NCCN[C]=O + O=Cc1c[c]ccc1 | 101.6 |
| N-H | NCC[N]C(=O)c1cccc(C=O)c1 + hydrogen atom, [H] | 107.9 |
| C-H | NCCNC(=O)c1[c]ccc(C=O)c1 + hydrogen atom, [H] | 111.5 |
| C-H | NCCNC(=O)c1[c]c(C=O)ccc1 + hydrogen atom, [H] | 113.2 |
| C-H | NCCNC(=O)c1c[c]cc(C=O)c1 + hydrogen atom, [H] | 114.3 |
| C-H | NCCNC(=O)c1cc[c]c(C=O)c1 + hydrogen atom, [H] | 115.2 |

NCCNC(=O)c1cccc(CO)c1

| bond | radicals formed | enthalpy of homolysis (kcal/mol) |
| --- | --- | --- |
| C-C | [CH2]N + [CH2]NC(=O)c1cccc(CO)c1 | 77.6 |
| C-O | [CH2]c1cccc(C(=O)NCCN)c1 + hydroxyl radical, [OH] | 81.5 |
| C-H | NCCNC(=O)c1cccc([CH]O)c1 + hydrogen atom, [H] | 83.5 |
| C-N | amino radical, [NH2] + [CH2]CNC(=O)c1cccc(CO)c1 | 88.3 |
| C-H | NC[CH]NC(=O)c1cccc(CO)c1 + hydrogen atom, [H] | 91.7 |
| C-H | N[CH]CNC(=O)c1cccc(CO)c1 + hydrogen atom, [H] | 91.8 |
| C-N | [CH2]CN + [NH]C(=O)c1cccc(CO)c1 | 96.9 |
| C-N | [NH]CCN + O=[C]c1cccc(CO)c1 | 97.2 |
| C-C | NCCNC(=O)c1c[c]ccc1 + [CH2]O | 99.2 |
| N-H | [NH]CCNC(=O)c1cccc(CO)c1 + hydrogen atom, [H] | 100.6 |
| C-C | NCCN[C]=O + OCc1c[c]ccc1 | 101.2 |
| O-H | NCCNC(=O)c1cccc(C[O])c1 + hydrogen atom, [H] | 104.8 |
| N-H | NCC[N]C(=O)c1cccc(CO)c1 + hydrogen atom, [H] | 107.5 |
| C-H | NCCNC(=O)c1[c]ccc(CO)c1 + hydrogen atom, [H] | 111.3 |
| C-H | NCCNC(=O)c1[c]c(CO)ccc1 + hydrogen atom, [H] | 111.3 |
| C-H | NCCNC(=O)c1c[c]cc(CO)c1 + hydrogen atom, [H] | 112.5 |
| C-H | NCCNC(=O)c1cc[c]c(CO)c1 + hydrogen atom, [H] | 113.5 |

NCCNC(=O)c1cccc(F)c1

| bond | radicals formed | enthalpy of homolysis (kcal/mol) |
| --- | --- | --- |
| C-C | [CH2]N + [CH2]NC(=O)c1cccc(F)c1 | 78.0 |
| C-N | amino radical, [NH2] + [CH2]CNC(=O)c1cccc(F)c1 | 88.5 |
| C-H | NC[CH]NC(=O)c1cccc(F)c1 + hydrogen atom, [H] | 91.8 |
| C-H | N[CH]CNC(=O)c1cccc(F)c1 + hydrogen atom, [H] | 93.7 |
| C-N | [CH2]CN + [NH]C(=O)c1cccc(F)c1 | 97.3 |
| C-N | [NH]CCN + O=[C]c1cccc(F)c1 | 97.7 |
| N-H | [NH]CCNC(=O)c1cccc(F)c1 + hydrogen atom, [H] | 100.3 |
| C-C | NCCN[C]=O + Fc1c[c]ccc1 | 101.2 |
| N-H | NCC[N]C(=O)c1cccc(F)c1 + hydrogen atom, [H] | 106.9 |
| C-H | NCCNC(=O)c1[c]ccc(F)c1 + hydrogen atom, [H] | 112.2 |
| C-H | NCCNC(=O)c1c[c]cc(F)c1 + hydrogen atom, [H] | 113.0 |
| C-H | NCCNC(=O)c1[c]c(F)ccc1 + hydrogen atom, [H] | 113.9 |
| C-H | NCCNC(=O)c1cc[c]c(F)c1 + hydrogen atom, [H] | 115.3 |
| C-F | NCCNC(=O)c1c[c]ccc1 + fluorine atom, [F] | 126.4 |

NCCNC(=O)c1cccc(N)c1

| bond | radicals formed | enthalpy of homolysis (kcal/mol) |
| --- | --- | --- |
| C-C | [CH2]N + [CH2]NC(=O)c1cccc(N)c1 | 77.4 |
| C-N | amino radical, [NH2] + [CH2]CNC(=O)c1cccc(N)c1 | 88.1 |
| N-H | [NH]c1cccc(C(=O)NCCN)c1 + hydrogen atom, [H] | 91.3 |
| C-H | NC[CH]NC(=O)c1cccc(N)c1 + hydrogen atom, [H] | 91.7 |
| C-H | N[CH]CNC(=O)c1cccc(N)c1 + hydrogen atom, [H] | 94.5 |
| C-N | [CH2]CN + [NH]C(=O)c1cccc(N)c1 | 96.8 |
| C-N | [NH]CCN + Nc1cccc([C]=O)c1 | 97.0 |
| N-H | [NH]CCNC(=O)c1cccc(N)c1 + hydrogen atom, [H] | 101.0 |
| C-C | NCCN[C]=O + Nc1c[c]ccc1 | 101.4 |
| C-N | NCCNC(=O)c1c[c]ccc1 + amino radical, [NH2] | 104.5 |
| N-H | NCC[N]C(=O)c1cccc(N)c1 + hydrogen atom, [H] | 106.6 |
| C-H | NCCNC(=O)c1[c]ccc(N)c1 + hydrogen atom, [H] | 112.2 |
| C-H | NCCNC(=O)c1[c]c(N)ccc1 + hydrogen atom, [H] | 112.4 |
| C-H | NCCNC(=O)c1c[c]cc(N)c1 + hydrogen atom, [H] | 112.5 |
| C-H | NCCNC(=O)c1cc[c]c(N)c1 + hydrogen atom, [H] | 113.3 |

NCCNC(=O)c1cccc(S)c1

| bond | radicals formed | enthalpy of homolysis (kcal/mol) |
| --- | --- | --- |
| C-C | [CH2]N + [CH2]NC(=O)c1cccc(S)c1 | 77.6 |
| S-H | NCCNC(=O)c1cccc([S])c1 + hydrogen atom, [H] | 80.3 |
| C-S | NCCNC(=O)c1c[c]ccc1 + sulfanyl radical, [SH] | 87.7 |
| C-N | amino radical, [NH2] + [CH2]CNC(=O)c1cccc(S)c1 | 88.1 |
| C-H | NC[CH]NC(=O)c1cccc(S)c1 + hydrogen atom, [H] | 91.6 |
| C-H | N[CH]CNC(=O)c1cccc(S)c1 + hydrogen atom, [H] | 91.7 |
| C-N | [CH2]CN + [NH]C(=O)c1cccc(S)c1 | 97.0 |
| C-N | [NH]CCN + O=[C]c1cccc(S)c1 | 97.3 |
| N-H | [NH]CCNC(=O)c1cccc(S)c1 + hydrogen atom, [H] | 99.9 |
| C-C | NCCN[C]=O + Sc1c[c]ccc1 | 101.1 |
| N-H | NCC[N]C(=O)c1cccc(S)c1 + hydrogen atom, [H] | 107.2 |
| C-H | NCCNC(=O)c1[c]ccc(S)c1 + hydrogen atom, [H] | 111.6 |
| C-H | NCCNC(=O)c1c[c]cc(S)c1 + hydrogen atom, [H] | 112.8 |
| C-H | NCCNC(=O)c1cc[c]c(S)c1 + hydrogen atom, [H] | 113.3 |
| C-H | NCCNC(=O)c1[c]c(S)ccc1 + hydrogen atom, [H] | 113.3 |

NCNC(=O)c1cccc(-c2ccccc2)c1

| bond | radicals formed | enthalpy of homolysis (kcal/mol) |
| --- | --- | --- |
| C-N | amino radical, [NH2] + [CH2]NC(=O)c1cccc(-c2ccccc2)c1 | 82.7 |
| C-N | [CH2]N + [NH]C(=O)c1cccc(-c2ccccc2)c1 | 91.0 |
| C-H | N[CH]NC(=O)c1cccc(-c2ccccc2)c1 + hydrogen atom, [H] | 93.2 |
| C-N | [NH]CN + O=[C]c1cccc(-c2ccccc2)c1 | 96.7 |
| C-C | NCN[C]=O + [c]1cccc(-c2ccccc2)c1 | 101.3 |
| N-H | [NH]CNC(=O)c1cccc(-c2ccccc2)c1 + hydrogen atom, [H] | 101.8 |
| N-H | NC[N]C(=O)c1cccc(-c2ccccc2)c1 + hydrogen atom, [H] | 106.6 |
| C-H | NCNC(=O)c1[c]c(-c2ccccc2)ccc1 + hydrogen atom, [H] | 110.7 |
| C-H | NCNC(=O)c1[c]ccc(-c2ccccc2)c1 + hydrogen atom, [H] | 111.1 |
| C-H | NCNC(=O)c1cccc(-c2[c]cccc2)c1 + hydrogen atom, [H] | 112.4 |
| C-H | NCNC(=O)c1cc[c]c(-c2ccccc2)c1 + hydrogen atom, [H] | 112.7 |
| C-H | NCNC(=O)c1cccc(-c2c[c]ccc2)c1 + hydrogen atom, [H] | 112.7 |
| C-H | NCNC(=O)c1c[c]cc(-c2ccccc2)c1 + hydrogen atom, [H] | 112.8 |
| C-H | NCNC(=O)c1cccc(-c2cc[c]cc2)c1 + hydrogen atom, [H] | 113.0 |
| C-C | NCNC(=O)c1c[c]ccc1 + phenyl radical, [c]1ccccc1 | 118.3 |

NCNC(=O)c1cccc(C(F)(F)F)c1

| bond | radicals formed | enthalpy of homolysis (kcal/mol) |
| --- | --- | --- |
| C-N | amino radical, [NH2] + [CH2]NC(=O)c1cccc(C(F)(F)F)c1 | 82.8 |
| C-N | [CH2]N + [NH]C(=O)c1cccc(C(F)(F)F)c1 | 91.5 |
| C-H | N[CH]NC(=O)c1cccc(C(F)(F)F)c1 + hydrogen atom, [H] | 93.1 |
| C-N | [NH]CN + O=[C]c1cccc(C(F)(F)F)c1 | 97.4 |
| C-C | NCN[C]=O + FC(F)(F)c1c[c]ccc1 | 101.3 |
| N-H | [NH]CNC(=O)c1cccc(C(F)(F)F)c1 + hydrogen atom, [H] | 101.9 |
| N-H | NC[N]C(=O)c1cccc(C(F)(F)F)c1 + hydrogen atom, [H] | 106.8 |
| C-C | NCNC(=O)c1c[c]ccc1 + F[C](F)F | 110.2 |
| C-H | NCNC(=O)c1[c]ccc(C(F)(F)F)c1 + hydrogen atom, [H] | 111.6 |
| C-H | NCNC(=O)c1[c]c(C(F)(F)F)ccc1 + hydrogen atom, [H] | 112.2 |
| C-H | NCNC(=O)c1c[c]cc(C(F)(F)F)c1 + hydrogen atom, [H] | 113.5 |
| C-H | NCNC(=O)c1cc[c]c(C(F)(F)F)c1 + hydrogen atom, [H] | 114.4 |
| C-F | NCNC(=O)c1cccc([C](F)F)c1 + fluorine atom, [F] | 119.3 |